Calculated heats of reaction (isolated molecules, 298.15 K, ±3 kJ/mol)

reaction,reaction enthalpy (kJ/mol),Gibbs energy of reaction (kJ/mol),log10 K
N#CCCCCN + ClCl = N#CCCCC(N)Cl + Cl,-150.2,-147.1,25.8
O=CC1CCC(Br)CC1 + ClCl = O=CC1(Cl)CCC(Br)CC1 + Cl,-132.4,-129.7,22.7
CC(=O)OCC=Cc1cccc(O)c1 + O = CC(=O)O + OCC=Cc1cccc(O)c1,16.4,8.7,-1.5